One bond to hydrogen stretched or pressed, calculated positions (pm) and forces (nN, ±0.014). Atoms in the order of the SMILES, hydrogens last

molecule,bond,relaxed length (pm),length (pm),"force on H, away from its neighbour (nN)",energy above the relaxed shape (zJ)
O=C(O)C/C=C/C=C\C=C\CCO,C11–H24,109.1,96.1,10.023,58
COC(=O)NC(=S)NCN,C1–H12,108.3,99.6,6.236,25
NC(=O)[C@H]1C=C1c1ccco1,N1–H13,100.2,110.2,-5.492,30
CO/C(CCO)=N\CN(C)C,C10–H22,108.9,130.8,-6.300,85
C[Si](C)(C)C=[N+]=[N-],C1–H9,109.1,141.9,-7.131,158
C[C@H](Cl)CS(C)(=O)=O,C1–H9,108.9,130.7,-6.324,84

**O=C(O)C/C=C/C=C\C=C\CCO**

atom,x (pm),y (pm),z (pm),Fx (nN),Fy (nN),Fz (nN)
O1,-379.9,-29.5,-26.6,0.000,-0.020,0.020
C2,-354.8,-130.7,33.3,-0.001,0.047,-0.019
O3,-330.8,-247.9,-28.8,-0.004,-0.017,-0.015
C4,-342.5,-142.7,182.7,-0.024,-0.031,0.011
C5,-205.4,-105.1,231.6,0.058,0.030,-0.061
C6,-110.0,-45.5,158.7,-0.061,-0.031,0.035
C7,20.2,-12.0,212.9,0.017,-0.003,0.032
C8,120.5,48.2,145.8,0.036,0.016,-0.018
C9,116.7,91.3,7.4,0.039,-0.002,0.046
C10,221.5,147.8,-54.9,-0.151,-0.159,0.007
C11,221.7,188.3,-198.8,-3.841,-8.627,0.964
C12,301.5,89.3,-283.2,-0.118,-0.120,0.050
O13,243.8,-39.8,-282.3,0.036,-0.060,-0.066
H14,-337.3,-230.2,-123.6,0.004,-0.002,0.014
H15,-417.0,-77.0,227.7,-0.002,0.000,-0.013
H16,-365.1,-245.1,212.3,0.001,0.018,-0.001
H17,-185.3,-128.7,335.5,0.012,-0.002,0.031
H18,-130.3,-20.4,55.4,-0.008,0.004,-0.012
H19,37.1,-38.9,316.6,-0.003,0.002,0.000
H20,213.5,66.6,198.6,-0.027,-0.010,-0.002
H21,24.6,78.6,-48.3,-0.008,-0.009,-0.017
H22,314.1,160.9,0.4,0.036,0.021,0.008
H23,119.6,192.3,-236.7,-0.073,-0.149,0.014
H24,260.7,275.6,-208.8,4.082,9.095,-1.037
H25,302.5,121.2,-387.3,-0.002,0.000,0.001
H26,405.2,85.8,-248.1,0.010,0.002,0.005
H27,229.6,-64.3,-190.4,-0.005,0.010,0.021

**COC(=O)NC(=S)NCN**

atom,x (pm),y (pm),z (pm),Fx (nN),Fy (nN),Fz (nN)
C1,328.9,-26.1,191.6,-2.223,-0.324,-5.522
O2,189.8,4.9,206.9,-0.076,-0.001,-0.104
C3,120.7,5.1,92.6,0.035,0.016,0.041
O4,168.3,-18.7,-16.3,-0.018,-0.006,0.004
N5,-10.1,36.1,118.3,-0.003,-0.002,-0.004
C6,-114.8,47.8,27.2,-0.016,-0.006,-0.054
S7,-265.4,87.2,85.4,0.001,0.005,0.000
N8,-84.4,26.0,-100.5,-0.007,-0.005,0.052
C9,-184.3,33.6,-207.3,0.030,-0.029,0.009
N10,-278.5,-74.7,-213.5,-0.040,0.011,0.037
H11,376.4,46.0,125.7,-0.041,-0.039,-0.072
H12,367.2,-20.9,283.4,2.375,0.338,5.756
H13,340.9,-126.0,150.5,-0.040,0.025,-0.095
H14,-36.4,53.3,213.9,0.009,-0.004,0.006
H15,11.6,1.1,-121.0,0.001,0.007,-0.008
H16,-128.2,38.4,-300.3,-0.006,0.003,0.001
H17,-239.5,126.3,-194.0,-0.013,0.028,-0.003
H18,-231.5,-163.7,-222.0,0.013,-0.014,-0.007
H19,-334.0,-76.1,-128.8,0.018,0.000,-0.034

**NC(=O)[C@H]1C=C1c1ccco1**

atom,x (pm),y (pm),z (pm),Fx (nN),Fy (nN),Fz (nN)
N1,110.6,250.3,-33.3,3.433,3.251,2.158
C2,-17.7,255.4,11.8,0.183,0.112,0.121
O3,-56.4,339.8,90.4,-0.073,0.030,0.033
C4,-110.4,150.7,-42.4,-0.003,-0.020,-0.021
C5,-85.7,84.5,-175.2,-0.024,0.022,-0.061
C6,-60.2,11.7,-70.8,-0.002,-0.011,0.044
C7,-18.7,-106.5,-4.3,0.003,-0.012,0.023
C8,-6.6,-135.4,128.5,0.000,0.031,-0.004
C9,40.3,-269.9,135.9,-0.023,0.024,0.002
C10,52.9,-312.1,7.5,0.021,-0.018,-0.022
O11,17.8,-214.4,-79.6,-0.002,0.005,0.000
H12,143.2,172.5,-87.5,0.120,-0.007,0.004
H13,183.9,317.9,13.6,-3.682,-3.376,-2.282
H14,-211.8,164.7,-6.0,0.034,0.004,-0.012
H15,-92.1,96.6,-281.6,0.009,-0.003,0.014
H16,-28.6,-67.9,209.3,0.003,-0.018,-0.015
H17,61.5,-327.3,224.2,0.006,-0.018,0.022
H18,84.4,-404.9,-36.4,-0.002,0.005,-0.002

**CO/C(CCO)=N\CN(C)C**

atom,x (pm),y (pm),z (pm),Fx (nN),Fy (nN),Fz (nN)
C1,-261.4,-81.5,-212.4,-0.017,0.003,-0.012
O2,-162.6,-1.8,-148.3,0.044,-0.023,0.035
C3,-86.8,-56.1,-49.1,-0.010,0.039,-0.046
C4,-109.9,-199.4,-9.9,-0.083,0.002,0.010
C5,-29.7,-239.3,113.0,0.022,0.051,0.036
O6,109.3,-230.4,92.0,-0.009,0.010,-0.007
N7,2.4,14.0,7.1,0.021,-0.005,0.033
C8,19.6,152.6,-36.9,-0.122,0.016,0.025
N9,130.5,218.1,27.5,0.324,0.132,0.334
C10,113.3,225.7,171.5,3.942,2.985,1.803
C11,257.5,156.9,-6.7,0.003,0.024,-0.070
H12,-342.1,-107.1,-144.0,-0.002,-0.009,0.006
H13,-218.4,-172.3,-254.4,-0.004,0.004,-0.003
H14,-300.7,-20.0,-292.7,-0.001,-0.002,0.005
H15,-216.3,-215.3,9.8,0.040,0.002,-0.007
H16,-82.8,-264.2,-93.5,0.013,-0.010,-0.024
H17,-60.5,-177.0,197.6,0.003,-0.022,-0.019
H18,-51.5,-343.1,137.5,-0.001,-0.020,0.010
H19,124.3,-136.8,72.9,0.000,-0.022,-0.005
H20,35.6,155.4,-145.0,0.015,0.022,0.043
H21,-71.4,209.0,-15.2,0.009,-0.024,-0.014
H22,209.5,298.2,222.4,-4.650,-3.505,-2.406
H23,114.7,127.1,219.6,0.304,0.180,0.128
H24,18.3,273.8,194.2,0.180,0.199,0.099
H25,267.9,54.9,32.5,0.008,-0.025,0.016
H26,338.4,217.3,34.0,-0.012,0.011,0.025
H27,268.3,153.5,-115.0,-0.018,-0.017,0.004

**C[Si](C)(C)C=[N+]=[N-]**

atom,x (pm),y (pm),z (pm),Fx (nN),Fy (nN),Fz (nN)
C1,-22.1,181.9,20.2,4.419,3.110,-2.163
Si2,4.2,0.8,-15.7,0.448,0.068,-0.240
C3,167.3,-52.2,58.0,-0.052,-0.036,-0.014
C4,-0.9,-32.9,-198.8,-0.021,-0.002,0.002
C5,-134.1,-98.9,57.3,-0.009,0.076,-0.030
N6,-156.8,-96.6,185.5,-0.048,0.012,0.223
N7,-172.0,-90.8,298.0,0.034,-0.016,-0.144
H8,-27.9,200.0,127.6,0.351,0.316,-0.066
H9,84.8,260.0,-30.8,-5.389,-3.893,2.580
H10,-114.8,217.7,-24.6,0.282,0.322,-0.199
H11,249.2,8.1,18.7,-0.006,0.024,-0.009
H12,166.7,-40.4,166.5,0.006,-0.002,0.033
H13,188.4,-156.9,36.0,-0.013,0.002,0.009
H14,13.6,-139.0,-219.6,-0.009,-0.010,0.001
H15,77.8,22.2,-250.4,-0.015,0.009,0.030
H16,-96.5,-2.7,-241.7,0.012,-0.001,-0.005
H17,-202.2,-162.4,2.3,0.010,0.023,-0.007

**C[C@H](Cl)CS(C)(=O)=O**

atom,x (pm),y (pm),z (pm),Fx (nN),Fy (nN),Fz (nN)
C1,-27.3,-253.0,29.5,4.817,-1.460,1.706
C2,-41.7,-103.4,48.8,0.386,-0.100,0.097
Cl3,-209.6,-55.3,5.1,-0.014,-0.091,-0.024
C4,58.3,-26.8,-35.5,0.045,-0.005,0.018
S5,89.1,141.9,14.1,0.037,0.043,-0.013
C6,-44.8,238.2,-48.2,-0.010,0.047,0.025
O7,207.8,182.6,-55.4,-0.056,-0.020,0.012
O8,84.5,145.9,157.5,-0.005,-0.007,-0.001
H9,90.9,-291.1,70.2,-5.721,1.835,-1.975
H10,-38.5,-279.3,-75.6,0.285,-0.109,0.042
H11,-102.9,-306.1,86.7,0.267,-0.111,0.143
H12,-30.0,-75.6,153.2,-0.007,-0.001,-0.004
H13,33.3,-28.3,-141.5,-0.001,0.014,0.002
H14,157.3,-71.3,-23.1,-0.036,-0.001,0.000
H15,-137.2,207.7,-0.4,0.017,0.006,-0.009
H16,-19.4,340.9,-22.4,-0.006,-0.031,-0.006
H17,-49.9,226.8,-156.1,0.004,-0.010,-0.011